## Bond dissociation enthalpies, computed (gas phase, 298.15 K, some bonds left out, machine-learned potential, ±2 kJ/mol)

### CC(C)(F)C[N+](=O)[O-]

bond: radicals formed | bond dissociation enthalpy (kJ/mol)
C-C: [CH3] + C[C](F)C[N+](=O)[O-] | 377.3
C-F: C[C](C)C[N+](=O)[O-] + [F] | 470.8
C-C: C[C](C)F + [CH2][N+](=O)[O-] | 370.6
C-H: [CH2]C(C)(F)C[N+](=O)[O-] + [H] | 434.2
C-H: CC(C)(F)[CH][N+](=O)[O-] + [H] | 413.9
C-N: [CH2]C(C)(C)F + O=[N+][O-] | 253.8

### CC(C)(C)C1CCN(CN)C1

C-C: [CH3] + C[C](C)C1CCN(CN)C1 | 362.2
C-C: C[C](C)C + NCN1C[CH]CC1 | 348.7
C-N: CC(C)(C)C1CC[N]C1 + [CH2]N | 310.4
C-N: [CH2]N1CCC(C(C)(C)C)C1 + [NH2] | 336.6
C-H: CC(C)(C)[C]1CCN(CN)C1 + [H] | 399.2
C-H: CC(C)(C)C1[CH]CN(CN)C1 + [H] | 407.6
C-H: CC(C)(C)C1C[CH]N(CN)C1 + [H] | 381.0
C-H: CC(C)(C)C1CCN([CH]N)C1 + [H] | 385.1
N-H: CC(C)(C)C1CCN(C[NH])C1 + [H] | 422.5
C-H: CC(C)(C)C1[CH]N(CN)CC1 + [H] | 377.7

### [N-]=[N+]=Cc1ccc(N)cc1

C-C: [CH]=[N+]=[N-] + Nc1cc[c]cc1 | 436.0
C-N: [N-]=[N+]=Cc1cc[c]cc1 + [NH2] | 434.9
C-H: [N-]=[N+]=[C]c1ccc(N)cc1 + [H] | 379.4
C-H: [N-]=[N+]=Cc1[c]cc(N)cc1 + [H] | 472.7
C-H: [N-]=[N+]=Cc1c[c]c(N)cc1 + [H] | 473.4
N-H: [N-]=[N+]=Cc1ccc([NH])cc1 + [H] | 363.0